**Binding of pairs of molecules (calculated, gas phase, best geometry found, against the relaxed molecules far apart, machine-learned potential, ±0.1 kcal/mol)**

pair	binding energy (kcal/mol)	closest contact
[Cl-] (chloride) with CCl (chloromethane)	10.9	Cl···H 2.96 Å
[C-]#[N+]CP(C)C with C#N (hydrogen cyanide)	5.7	C···H 2.30 Å
[SH-] (hydrosulfide) with CC (ethane)	3.8	S···H 2.87 Å
COC (dimethyl ether) with ClCl (chlorine)	4.5	O···Cl 2.62 Å

6
[Cl-] and CCl, binding energy 10.9 kcal/mol
Cl 0.552 -1.633 -2.132
C -0.081 0.233 0.303
Cl -0.418 1.313 1.720
H 0.387 0.821 -0.472
H 0.578 -0.559 0.626
H -1.019 -0.175 -0.045

17
[C-]#[N+]CP(C)C and C#N, binding energy 5.7 kcal/mol
C 0.984 -1.315 -0.673
N -0.027 -1.357 -0.089
C -1.252 -1.283 0.632
P -1.789 0.448 1.051
C -1.647 1.214 -0.605
C -0.243 1.065 1.814
H -2.033 -1.755 0.038
H -1.144 -1.847 1.557
H -2.416 0.812 -1.265
H -0.666 1.056 -1.053
H -1.822 2.284 -0.504
H -0.096 0.595 2.786
H -0.346 2.137 1.974
H 0.629 0.884 1.186
C 3.933 -0.984 -2.271
N 4.943 -0.807 -2.799
H 2.991 -1.145 -1.779

10
[SH-] and CC, binding energy 3.8 kcal/mol
S -1.786 -0.707 1.900
H -2.312 -0.968 3.107
C -0.063 0.108 -1.111
C 1.099 0.316 -0.150
H -0.915 0.716 -0.814
H 0.209 0.357 -2.139
H -0.401 -0.927 -1.081
H 1.951 -0.314 -0.414
H 0.778 0.066 0.860
H 1.439 1.353 -0.158